## Calculated bond dissociation enthalpies (gas phase, 298.15 K, some bonds left out, machine-learned potential, ±0.4 kcal/mol)

### N=CC=CCCO

bond	radicals formed	bond dissociation enthalpy (kcal/mol)
C-H	N=CC=[C]CCO + [H]	107.5
C-H	N=C[C]=CCCO + [H]	106.3
O-H	N=CC=CCC[O] + [H]	105.1
C-C	[CH]=N + [CH]=CCCO	103.2
C-C	[CH]=CC=N + [CH2]CO	102.4
C-H	N=[C]C=CCCO + [H]	95.5
C-O	[CH2]CC=CC=N + [OH]	94.5
C-H	N=CC=CC[CH]O + [H]	92.3
N-H	[N]=CC=CCCO + [H]	90.7
C-H	N=CC=C[CH]CO + [H]	84.1
C-C	[CH2]C=CC=N + [CH2]O	68.6

### N#CCCCCCl

bond	radicals formed	bond dissociation enthalpy (kcal/mol)
C-C	[C]#N + [CH2]CCCCl	121.3
C-H	N#CC[CH]CCCl + [H]	100.5
C-H	N#CCC[CH]CCl + [H]	98.9
C-H	N#CCCC[CH]Cl + [H]	97.2
C-H	N#C[CH]CCCCl + [H]	92.8
C-C	[CH2]CC#N + [CH2]CCl	90.8
C-C	[CH2]CCC#N + [CH2]Cl	89.1
C-Cl	[CH2]CCCC#N + [Cl]	85.0
C-C	[CH2]C#N + [CH2]CCCl	83.9

### C=CC(N)OC(C)=O

bond	radicals formed	bond dissociation enthalpy (kcal/mol)
C-H	[CH]=CC(N)OC(C)=O + [H]	112.1
C-H	C=[C]C(N)OC(C)=O + [H]	111.2
N-H	C=CC([NH])OC(C)=O + [H]	105.6
C-O	C=CC(N)[O] + C[C]=O	101.3
C-H	[CH2]C(=O)OC(N)C=C + [H]	100.0
C-C	[CH]=C + CC(=O)O[CH]N	99.3
C-C	C=CC(N)O[C]=O + [CH3]	92.9
C-H	C=C[C](N)OC(C)=O + [H]	84.3
C-N	C=C[CH]OC(C)=O + [NH2]	77.1
C-O	C=C[CH]N + CC([O])=O	73.7

### C[Si](C)(C)C(F)Cl

bond	radicals formed	bond dissociation enthalpy (kcal/mol)
C-F	C[Si](C)(C)[CH]Cl + [F]	104.1
C-H	[CH2][Si](C)(C)C(F)Cl + [H]	101.3
C-Si	[CH3] + C[Si](C)C(F)Cl	93.3
C-H	C[Si](C)(C)[C](F)Cl + [H]	92.0
C-Si	C[Si](C)C + F[CH]Cl	87.8
C-Cl	C[Si](C)(C)[CH]F + [Cl]	81.1

### C=Cc1ccc(F)[nH]1

bond	radicals formed	bond dissociation enthalpy (kcal/mol)
C-F	C=Cc1cc[c][nH]1 + [F]	129.2
C-C	[CH]=C + Fc1cc[c][nH]1	126.0
C-H	C=Cc1c[c]c(F)[nH]1 + [H]	121.4
C-H	C=Cc1[c]cc(F)[nH]1 + [H]	119.6
C-H	[CH]=Cc1ccc(F)[nH]1 + [H]	110.9
C-H	C=[C]c1ccc(F)[nH]1 + [H]	104.1
N-H	C=CC1=CC=C(F)[N]1 + [H]	80.0

### NCCO[N+](=O)[O-]

bond	radicals formed	bond dissociation enthalpy (kcal/mol)
N-H	[NH]CCO[N+](=O)[O-] + [H]	101.2
C-H	N[CH]CO[N+](=O)[O-] + [H]	90.9
C-N	[NH2] + [CH2]CO[N+](=O)[O-]	87.0
C-O	[CH2]CN + [O][N+](=O)[O-]	84.1
C-C	[CH2]N + [CH2]O[N+](=O)[O-]	83.7
N-O	NCC[O] + O=[N+][O-]	41.4

### O=C(NCF)OCCO

bond	radicals formed	bond dissociation enthalpy (kcal/mol)
N-H	O=C([N]CF)OCCO + [H]	110.9
C-F	[CH2]NC(=O)OCCO + [F]	109.1
O-H	[O]CCOC(=O)NCF + [H]	106.8
C-N	[NH]C(=O)OCCO + [CH2]F	101.5
C-N	O=[C]OCCO + [NH]CF	100.9
C-H	O=C(NCF)O[CH]CO + [H]	100.2
C-O	O=[C]NCF + [O]CCO	100.0
C-H	O=C(N[CH]F)OCCO + [H]	98.9
C-O	[CH2]COC(=O)NCF + [OH]	96.0
C-O	[O]C(=O)NCF + [CH2]CO	91.0
C-H	O=C(NCF)OC[CH]O + [H]	90.2
C-C	[CH2]OC(=O)NCF + [CH2]O	86.9